# Computed geometry of COC(=O)/C=C/C(=O)Cc1ccco1, C10H10O4 (gas phase, Å, at the energy minimum)

Rotational constants (GHz): 1.173, 0.331, 0.283

24
C10H10O4
H -1.14 -0.26 4.14
C -2.48 -1.19 2.62
H -2.80 -2.13 3.03
O 1.57 -1.65 -1.52
H 5.03 -0.97 -2.56
H -2.49 2.58 0.59
C -2.20 0.57 1.27
C 4.06 -1.37 -2.30
O 3.28 -0.24 -1.90
C -0.72 1.83 -0.30
C 2.03 -0.54 -1.53
H -0.45 -0.36 -0.62
H 4.14 -2.08 -1.48
C -2.84 -0.62 1.35
O -1.47 0.79 2.39
C 1.29 0.69 -1.13
C 0.03 0.61 -0.70
C -1.65 -0.29 3.20
H 1.80 1.64 -1.20
H 3.60 -1.86 -3.15
C -2.13 1.62 0.22
O -0.25 2.94 -0.42
H -3.48 -1.05 0.60
H -2.76 1.32 -0.61